# Heats of reaction, calculated (gas phase, 298.15 K, machine-learned potential, ±0.7 kcal/mol)

{"reaction": "O=C(O)c1cc(O)no1 + nitric acid (O[N+](=O)[O-]) → O=C(O)c1onc(O)c1[N+](=O)[O-] + water (O)", "type": "nitration of the aromatic ring with nitric acid", "reaction_enthalpy_kcal_per_mol": -18.3, "delta_g_kcal_per_mol": -16.6, "log10_k": 12.2}
{"reaction": "O=C(O)c1cc(O)no1 → Oc1ccon1 + carbon dioxide (O=C=O)", "type": "loss of carbon dioxide", "reaction_enthalpy_kcal_per_mol": -8.4, "delta_g_kcal_per_mol": -18.9, "log10_k": 13.8}
{"reaction": "O=Cc1cc(C2CC2)on1 + methylamine (CN) → CN=Cc1cc(C2CC2)on1 + water (O)", "type": "imine formation with methylamine", "reaction_enthalpy_kcal_per_mol": -6.5, "delta_g_kcal_per_mol": -5.3, "log10_k": 3.9}
{"reaction": "O=Cc1cc(C2CC2)on1 + nitric acid (O[N+](=O)[O-]) → O=Cc1noc(C2CC2)c1[N+](=O)[O-] + water (O)", "type": "nitration of the aromatic ring with nitric acid", "reaction_enthalpy_kcal_per_mol": -19.8, "delta_g_kcal_per_mol": -18.7, "log10_k": 13.7}
{"reaction": "O=Cc1cc(CO)no1 + nitric acid (O[N+](=O)[O-]) → O=Cc1onc(CO)c1[N+](=O)[O-] + water (O)", "type": "nitration of the aromatic ring with nitric acid", "reaction_enthalpy_kcal_per_mol": -22.4, "delta_g_kcal_per_mol": -20.3, "log10_k": 14.9}
{"reaction": "O=Cc1cc(CO)no1 + hydroxylamine (NO) → OCc1cc(C=NO)on1 + water (O)", "type": "oxime formation", "reaction_enthalpy_kcal_per_mol": -16.3, "delta_g_kcal_per_mol": -14.4, "log10_k": 10.6}
{"reaction": "O=Cc1cc(Cc2ccccc2)no1 + methane (C) → formaldehyde (C=O) + Cc1cc(Cc2ccccc2)no1", "type": "exchange of groups with methane", "reaction_enthalpy_kcal_per_mol": 6.3, "delta_g_kcal_per_mol": 4.6, "log10_k": -3.4}
{"reaction": "O=Cc1cc(Cc2ccccc2)no1 + chlorine (ClCl) → O=Cc1onc(Cc2ccccc2)c1Cl + hydrogen chloride (Cl)", "type": "chlorination of the aromatic ring", "reaction_enthalpy_kcal_per_mol": -24.2, "delta_g_kcal_per_mol": -23.5, "log10_k": 17.2}
{"reaction": "O=Cc1cc(Cl)no1 + hydrogen peroxide (OO) → O=C(O)c1cc(Cl)no1 + water (O)", "type": "oxidation of the C(=O)-H group with hydrogen peroxide", "reaction_enthalpy_kcal_per_mol": -85.9, "delta_g_kcal_per_mol": -84.6, "log10_k": 62.0}
{"reaction": "O=Cc1cc(Cl)no1 + hydrogen cyanide (C#N) → N#CC(O)c1cc(Cl)no1", "type": "addition of hydrogen cyanide to the carbonyl group", "reaction_enthalpy_kcal_per_mol": -9.7, "delta_g_kcal_per_mol": 1.1, "log10_k": -0.8}
{"reaction": "O=Cc1cc(F)no1 + hydrogen ([H][H]) → OCc1cc(F)no1", "type": "hydrogenation of the C=O bond", "reaction_enthalpy_kcal_per_mol": -18.5, "delta_g_kcal_per_mol": -10.4, "log10_k": 7.7}
{"reaction": "O=Cc1cc(F)no1 + hydroxylamine (NO) → ON=Cc1cc(F)no1 + water (O)", "type": "oxime formation", "reaction_enthalpy_kcal_per_mol": -15.9, "delta_g_kcal_per_mol": -14.2, "log10_k": 10.4}